## Enthalpies of isomers of C16H22FNO4S (computed, gas phase, 298.15 K, machine-learned potential, ±1.4 kJ/mol)

isomer: ΔH relative to the lowest isomer listed (kJ/mol)
CCO[C@@H]1C[C@H](F)CC[C@@H]1S(=O)(=O)NCC(=O)c1ccccc1: 17
CCO[C@@H]1C[C@@H](F)CC[C@H]1S(=O)(=O)NCC(=O)c1ccccc1: 12
CCO[C@@H]1C[C@@H](F)CC[C@@H]1S(=O)(=O)NCC(=O)c1ccccc1: 3
CCO[C@@H]1C[C@H](F)CC[C@H]1S(=O)(=O)NCC(=O)c1ccccc1: 0